Vibrations of O=C(O)C/C=C/[C@@H]1C[C@@H]1c1ccncc1, C12H13NO2, computed (isolated molecules, harmonic)

Vibrational wavenumbers, cm⁻¹: 48, 61, 66, 71, 91, 124, 151, 216, 235, 296, 331, 386, 408, 433, 468, 484, 565, 594, 605, 641, 675, 746, 746, 765, 804, 820, 844, 855, 886, 903, 922, 949, 980, 987, 1003, 1009, 1029, 1043, 1075, 1084, 1090, 1109, 1123, 1142, 1169, 1204, 1236, 1244, 1245, 1262, 1295, 1336, 1352, 1354, 1384, 1398, 1423, 1442, 1480, 1499, 1536, 1600, 1649, 1714, 1811, 3071, 3138, 3142, 3148, 3158, 3170, 3175, 3175, 3181, 3195, 3198, 3238, 3728
Zero-point energy: 599 kJ/mol
Entropy at 298.15 K (vibrations below 60 cm^-1 counted as 60): 487.0 J/(mol K)
Rotational constants (GHz): 0.775, 0.644, 0.438